## Calculated isomers (gas phase, 298.15 K)

### C8H10O (±0.19 kcal/mol)

isomer,ΔH relative to the lowest isomer listed (kcal/mol)
C#CCO/C=C/C1CC1,0.2
C#CCO/C=C\C1CC1,0.0

### C12H10N2 (±0.6 kcal/mol)

isomer,ΔH relative to the lowest isomer listed (kcal/mol)
C#CCc1cc(-c2ccccc2)[nH]n1,3.6
C#Cc1cc(-c2ccc(C)cc2)n[nH]1,0.0